Computed tautomers (isolated molecules, 298.15 K, ±3 kJ/mol)

| tautomer A | tautomer B | ΔH (A to B) (kJ/mol) | ΔG (A to B) (kJ/mol) |
| --- | --- | --- | --- |
| C#Cc1cnc2c(n1)NCC(C=C)C2 | C#CC1=CN=C2CC(C=C)CN=C2N1 | 53 | 52 |
| C#Cc1cncc(NC(=O)c2nnsn2)n1 | C#Cc1cncc(=NC(=O)c2nnsn2)[nH]1 | 46 | 48 |
| C#Cc1cncc(NC(=O)c2nnsn2)n1 | C#Cc1cncc(N=C(O)c2nnsn2)n1 | 36 | 37 |
| C#Cc1cnsc1NC | C#CC1C=NSC1=NC | 85 | 82 |
| C#Cc1cnsc1NC | C#Cc1c[nH]sc1=NC | 74 | 73 |
| C#Cc1coc(C(C=O)OC2(C#N)CC2CN)n1 | C#Cc1coc(C(=CO)OC2(C#N)CC2CN)n1 | -4 | 3 |
| C#Cc1coc(C(C=O)OC2(C#N)CC2CN)n1 | C#CC1=COC(=C(C=O)OC2(C#N)CC2CN)N1 | 25 | 28 |